Proton affinities, computed (gas phase, 298.15 K, ±1.8 kJ/mol)

**NC(CCl)CCl**

| ion formed | atom | proton affinity (kJ/mol) |
| --- | --- | --- |
| [NH3+]C(CCl)CCl | N | 894.4 |

**NC(CF)CC=O**

| ion formed | atom | proton affinity (kJ/mol) |
| --- | --- | --- |
| [NH3+]C(CF)CC=O | N | 920.1 |

**NC(CF)CF**

| ion formed | atom | proton affinity (kJ/mol) |
| --- | --- | --- |
| [NH3+]C(CF)CF | N | 889.2 |

**NC(CO)CC(=O)O**

| ion formed | atom | proton affinity (kJ/mol) |
| --- | --- | --- |
| [NH3+]C(CO)CC(=O)O | N | 947.4 |
| NC(C[OH2+])CC(=O)O | O | 879.5 |

**NC(CO)CF**

| ion formed | atom | proton affinity (kJ/mol) |
| --- | --- | --- |
| [NH3+]C(CO)CF | N | 915.0 |

**NC(CS)CC1CC1**

| ion formed | atom | proton affinity (kJ/mol) |
| --- | --- | --- |
| [NH3+]C(CS)CC1CC1 | N | 937.2 |